Bond lengths and angles, calculated (isolated molecules, atoms numbered as in the SMILES, hydrogens last)

**OCc1cc(C(F)(F)F)on1**

bond: length (Å)
- O1-C2: 1.416
- C2-C3: 1.495
- C3:C4: 1.425
- C4:C5: 1.349
- C5-C6: 1.494
- C6-F7: 1.332
- C6-F8: 1.331
- C6-F9: 1.332
- C5:O10: 1.340
- O10:N11: 1.390
- N11:C3: 1.309

angle: value (degrees)
- O1-C2-C3: 111.7
- C2-C3-C4: 128.3
- C2-C3-N11: 120.1
- C4-C3-N11: 111.7
- C3-C4-C5: 102.7
- C4-C5-C6: 132.0
- C4-C5-O10: 111.5
- C6-C5-O10: 116.5
- C5-C6-F7: 109.7
- C5-C6-F8: 111.6
- C5-C6-F9: 111.5
- F7-C6-F8: 108.2
- F7-C6-F9: 108.2
- F8-C6-F9: 107.6

**OCc1cc(S)no1**

bond: length (Å)
- O1-C2: 1.413
- C2-C3: 1.486
- C3:C4: 1.352
- C4:C5: 1.424
- C5-S6: 1.745
- C5:N7: 1.309
- N7:O8: 1.404
- O8:C3: 1.340

angle: value (degrees)
- O1-C2-C3: 107.1
- C2-C3-C4: 132.7
- C2-C3-O8: 116.3
- C4-C3-O8: 111.0
- C3-C4-C5: 102.8
- C4-C5-S6: 125.9
- C4-C5-N7: 112.6
- S6-C5-N7: 121.6
- C5-N7-O8: 105.0
- N7-O8-C3: 108.6

**OCc1cc(S)on1**

bond: length (Å)
- O1-C2: 1.417
- C2-C3: 1.494
- C3:C4: 1.422
- C4:C5: 1.356
- C5-S6: 1.740
- C5:O7: 1.344
- O7:N8: 1.401
- N8:C3: 1.308

angle: value (degrees)
- O1-C2-C3: 111.9
- C2-C3-C4: 128.2
- C2-C3-N8: 119.6
- C4-C3-N8: 112.2
- C3-C4-C5: 103.2
- C4-C5-S6: 131.4
- C4-C5-O7: 110.7
- S6-C5-O7: 117.9
- C5-O7-N8: 108.4
- O7-N8-C3: 105.6

**Oc1cc(S)no1**

bond: length (Å)
- O1-C2: 1.330
- C2:C3: 1.355
- C3:C4: 1.421
- C4-S5: 1.744
- C4:N6: 1.311
- N6:O7: 1.420
- O7:C2: 1.332

angle: value (degrees)
- O1-C2-C3: 130.8
- O1-C2-O7: 117.1
- C3-C2-O7: 112.1
- C2-C3-C4: 102.1
- C3-C4-S5: 125.5
- C3-C4-N6: 113.4
- S5-C4-N6: 121.1
- C4-N6-O7: 104.3
- N6-O7-C2: 108.2

**Br/C(=C\C1CCCC1)[C@H]1CCc2cc[nH]c21**

bond: length (Å)
- Br1-C2: 1.909
- C2=C3: 1.333
- C3-C4: 1.488
- C4-C5: 1.533
- C5-C6: 1.526
- C6-C7: 1.541
- C7-C8: 1.547
- C2-C9: 1.510
- C9-C10: 1.561
- C10-C11: 1.551
- C11-C12: 1.500
- C12:C13: 1.422
- C13:C14: 1.379
- C14:N15: 1.377
- N15:C16: 1.365
- C8-C4: 1.539
- C16-C9: 1.491
- C16:C12: 1.365

angle: value (degrees)
- Br1-C2-C3: 121.0
- Br1-C2-C9: 112.6
- C3-C2-C9: 126.4
- C2-C3-C4: 128.6
- C3-C4-C5: 113.6
- C3-C4-C8: 113.2
- C5-C4-C8: 102.6
- C4-C5-C6: 102.6
- C5-C6-C7: 104.4
- C6-C7-C8: 105.7
- C7-C8-C4: 105.7
- C2-C9-C10: 112.1
- C2-C9-C16: 112.4
- C10-C9-C16: 99.4